# Bond strengths of C#CC1CCC(C(C)=O)C1, calculated (isolated molecules, 298.15 K, from a machine-learned potential, ±0.5 kcal/mol)

| bond | radicals formed | bond dissociation enthalpy (kcal/mol) |
| --- | --- | --- |
| C-H | [C]#CC1CCC(C(C)=O)C1 + hydrogen atom, [H] | 132.9 |
| C-C | [C]#C + CC(=O)C1C[CH]CC1 | 122.4 |
| C-H | C#CC1[CH]CC(C(C)=O)C1 + hydrogen atom, [H] | 98.3 |
| C-H | C#CC1[CH]C(C(C)=O)CC1 + hydrogen atom, [H] | 97.6 |
| C-H | C#CC1C[CH]C(C(C)=O)C1 + hydrogen atom, [H] | 97.3 |
| C-H | C#CC1CCC(C([CH2])=O)C1 + hydrogen atom, [H] | 96.4 |
| C-H | C#CC1CC[C](C(C)=O)C1 + hydrogen atom, [H] | 87.2 |
| C-H | C#C[C]1CCC(C(C)=O)C1 + hydrogen atom, [H] | 85.8 |
| C-C | C#CC1CCC([C]=O)C1 + methyl radical, [CH3] | 84.7 |
| C-C | C#CC1C[CH]CC1 + acetyl radical, C[C]=O | 80.4 |